Isomers of C9H6N8O3S2 (calculated, gas phase, 298.15 K, ±0.04 eV):

isomer	ΔH relative to the lowest isomer listed (eV)
COC(=O)c1ncc2nnsc2c1NC(=O)Nc1nnsn1	0.000
O=S(=O)(N/C(=C\c1ncco1)c1nnns1)c1nccnn1	3.385